**Calculated conformers (isolated molecules, atoms numbered as in the SMILES, hydrogens last, ±0.1 kcal/mol)**

**CC(=O)CCSCOC(C)=O**

| conformer | shape | energy above the lowest (kcal/mol) |
| --- | --- | --- |
| 1 | C1-C2-C4-C5 -171°; C2-C4-C5-S6 -177°; C4-C5-S6-C7 -67°; C5-S6-C7-O8 -71°; S6-C7-O8-C9 102° | 0.00 |
| 2 | C1-C2-C4-C5 -164°; C2-C4-C5-S6 87°; C4-C5-S6-C7 -72°; C5-S6-C7-O8 81°; S6-C7-O8-C9 175° | 0.60 |
| 3 | C1-C2-C4-C5 -97°; C2-C4-C5-S6 -179°; C4-C5-S6-C7 -67°; C5-S6-C7-O8 -79°; S6-C7-O8-C9 97° | 0.74 |
| 4 | C1-C2-C4-C5 -174°; C2-C4-C5-S6 -179°; C4-C5-S6-C7 83°; C5-S6-C7-O8 -73°; S6-C7-O8-C9 -174° | 2.00 |
| 5 | C1-C2-C4-C5 179°; C2-C4-C5-S6 179°; C4-C5-S6-C7 178°; C5-S6-C7-O8 69°; S6-C7-O8-C9 179° | 2.14 |

**CC(=O)CCSCS**

| conformer | shape | energy above the lowest (kcal/mol) |
| --- | --- | --- |
| 1 | C1-C2-C4-C5 170°; C2-C4-C5-S6 -89°; C4-C5-S6-C7 67°; C5-S6-C7-S8 -84°; S6-C7-S8-H18 -59° | 0.00 |
| 2 | C1-C2-C4-C5 160°; C2-C4-C5-S6 -70°; C4-C5-S6-C7 105°; C5-S6-C7-S8 64°; S6-C7-S8-H18 58° | 0.08 |
| 3 | C1-C2-C4-C5 60°; C2-C4-C5-S6 47°; C4-C5-S6-C7 53°; C5-S6-C7-S8 57°; S6-C7-S8-H18 56° | 0.33 |
| 4 | C1-C2-C4-C5 -178°; C2-C4-C5-S6 -178°; C4-C5-S6-C7 -174°; C5-S6-C7-S8 66°; S6-C7-S8-H18 59° | 0.89 |
| 5 | C1-C2-C4-C5 178°; C2-C4-C5-S6 -180°; C4-C5-S6-C7 -94°; C5-S6-C7-S8 68°; S6-C7-S8-H18 59° | 1.30 |

**CC(=O)CCSC[SiH3]**

| conformer | shape | energy above the lowest (kcal/mol) |
| --- | --- | --- |
| 1 | C1-C2-C4-C5 -180°; C2-C4-C5-S6 -180°; C4-C5-S6-C7 180°; C5-S6-C7-Si8 -180° | 0.00 |
| 2 | C1-C2-C4-C5 -57°; C2-C4-C5-S6 -50°; C4-C5-S6-C7 -53°; C5-S6-C7-Si8 -174° | 0.12 |
| 3 | C1-C2-C4-C5 -176°; C2-C4-C5-S6 179°; C4-C5-S6-C7 72°; C5-S6-C7-Si8 178° | 0.13 |
| 4 | C1-C2-C4-C5 -175°; C2-C4-C5-S6 -176°; C4-C5-S6-C7 -67°; C5-S6-C7-Si8 -165° | 0.14 |
| 5 | C1-C2-C4-C5 180°; C2-C4-C5-S6 -178°; C4-C5-S6-C7 -179°; C5-S6-C7-Si8 81° | 0.42 |